Calculated conformers (gas phase, atoms numbered as in the SMILES, hydrogens last, from a machine-learned potential, ±0.1 kcal/mol)

C=Cc1ncnc(N(CO)CF)n1

{"conformer": "1", "shape": "C1-C2-C3-N4 -1°; N6-C7-N8-C9 7°; C7-N8-C9-O10 -72°; N8-C9-O10-H20 71°; C7-N8-C11-F12 -93°; hydrogen bond O10-H···N6 2.26 Å", "energy_above_the_lowest_kcal_per_mol": 0.00}
{"conformer": "2", "shape": "C1-C2-C3-N4 0°; N6-C7-N8-C9 -174°; C7-N8-C9-O10 -73°; N8-C9-O10-H20 71°; C7-N8-C11-F12 -95°; hydrogen bond O10-H···N13 2.28 Å", "energy_above_the_lowest_kcal_per_mol": 0.08}
{"conformer": "3", "shape": "C1-C2-C3-N4 -178°; N6-C7-N8-C9 7°; C7-N8-C9-O10 -73°; N8-C9-O10-H20 71°; C7-N8-C11-F12 -94°; hydrogen bond O10-H···N6 2.28 Å", "energy_above_the_lowest_kcal_per_mol": 0.25}
{"conformer": "4", "shape": "C1-C2-C3-N4 176°; N6-C7-N8-C9 -174°; C7-N8-C9-O10 -73°; N8-C9-O10-H20 69°; C7-N8-C11-F12 -96°; hydrogen bond O10-H···N13 2.27 Å", "energy_above_the_lowest_kcal_per_mol": 0.38}

C=Cc1ncnc(N(N)C(C)(C)CC(C)=O)n1

{"conformer": "1", "shape": "C1-C2-C3-N4 1°; N6-C7-N8-N9 -6°; C7-N8-N9-H22 -84°; C7-N8-C10-C11 174°; N8-C10-C13-C14 44°", "energy_above_the_lowest_kcal_per_mol": 0.00}
{"conformer": "2", "shape": "C1-C2-C3-N4 1°; N6-C7-N8-N9 -176°; C7-N8-N9-H22 -28°; C7-N8-C10-C11 -176°; N8-C10-C13-C14 -47°", "energy_above_the_lowest_kcal_per_mol": 0.08}
{"conformer": "3", "shape": "C1-C2-C3-N4 -179°; N6-C7-N8-N9 176°; C7-N8-N9-H22 -80°; C7-N8-C10-C11 -67°; N8-C10-C13-C14 46°", "energy_above_the_lowest_kcal_per_mol": 0.48}
{"conformer": "4", "shape": "C1-C2-C3-N4 180°; N6-C7-N8-N9 -176°; C7-N8-N9-H22 -28°; C7-N8-C10-C11 66°; N8-C10-C13-C14 -47°", "energy_above_the_lowest_kcal_per_mol": 0.48}
{"conformer": "5", "shape": "C1-C2-C3-N4 0°; N6-C7-N8-N9 3°; C7-N8-N9-H22 51°; C7-N8-C10-C11 180°; N8-C10-C13-C14 63°", "energy_above_the_lowest_kcal_per_mol": 2.96}